Isomers (calculated, isolated molecules, 298.15 K):

**C5H5BN4O2 (±0.02 eV)**

isomer	enthalpy above the lowest of these (eV)
OB(O)c1ccnc2[nH]nnc12	0.000
OB(O)c1nncc2[nH]ncc12	0.686
COB(O)c1ncnnc1C#N	1.871

**C10H8N2O6S2 (±0.013 eV)**

isomer	enthalpy above the lowest of these (eV)
NS(=O)(=O)[C@H]1O[C@H]1OC(=O)Oc1cccc2scnc12	0.000
NS(=O)(=O)[C@H]1O[C@@H]1OC(=O)Oc1cccc2scnc12	0.118

**C11H15NOS (±0.01 eV)**

isomer	enthalpy above the lowest of these (eV)
c1nsc2c1[C@H]1CCC[C@H]1CCCO2	0.000
c1nsc2c1[C@H]1CCC[C@@H]1CCCO2	0.051